# Geometry (calculated, gas phase, Å, at the energy minimum)

41
C14H20N2O3S2
C -0.934 -0.474 -3.620
O 0.377 1.416 0.636
H 0.837 3.162 1.514
O -0.346 0.005 4.974
C -0.395 -1.536 -2.669
H -0.668 1.422 3.510
H 0.636 0.980 -3.444
H -0.634 -0.711 -4.643
C -1.009 -1.473 -1.265
C 0.323 0.674 -0.540
H -1.171 -2.483 -0.892
C -0.446 0.943 -3.330
C -0.285 -0.566 2.691
C 1.057 2.667 0.573
H 0.650 -2.507 3.079
H -1.986 -0.991 -1.309
S -1.365 -0.736 1.250
N 1.782 -2.374 0.430
H 0.667 -0.167 2.350
H -2.025 -0.477 -3.596
H 1.439 -1.029 4.836
C 0.365 -1.231 4.840
H -2.049 3.367 -5.661
C -0.081 -1.831 3.516
C -1.587 2.679 -4.997
H 0.130 -1.856 5.699
H -0.646 -2.508 -3.092
H 0.683 3.277 -0.249
C -1.052 1.905 -4.245
S -0.860 1.552 -1.646
H -1.989 0.262 3.750
H 1.777 1.491 -1.663
H 2.131 2.517 0.482
C -0.200 -0.758 -0.157
N 1.593 0.580 -1.257
C -0.901 0.378 3.719
H -1.030 -2.356 3.629
H 2.929 -0.503 -0.441
H 0.693 -1.489 -2.621
O 2.670 0.417 -0.330
C 0.921 -1.639 0.188
SMILES: C#C[C@@H]1CCC[C@](C#N)(S[C@@H]2CCOC2)[C@](NO)(OC)S1

40
C10H17BN4O7S
O 1.885 -2.640 2.922
H 2.956 1.022 0.596
O 0.366 -3.194 0.156
O 1.956 1.868 -1.537
C -2.916 0.963 -1.117
H 2.733 -2.914 2.577
O -3.719 0.032 -0.578
H -1.535 1.418 -2.475
O 0.058 -1.235 2.618
H 1.996 -0.547 -1.119
N -3.142 2.164 -0.695
S -0.880 -0.627 -1.855
H -5.245 0.293 0.828
H 0.305 1.095 2.089
H 2.704 0.733 2.312
H -0.528 -3.087 -0.185
C -4.497 0.792 0.242
N -0.017 2.965 -1.731
H 0.422 3.626 -2.350
H -0.248 -1.787 3.343
C 2.035 -0.879 1.013
H 3.028 -1.331 0.903
C 0.172 1.232 -0.037
H -0.823 1.640 0.136
C 0.815 2.034 -1.159
H 1.166 2.472 1.415
C 0.958 1.409 1.275
O -0.026 -0.481 -2.984
C 0.022 -0.270 -0.342
N -1.991 0.605 -2.069
N -4.214 2.043 0.204
H -0.843 3.267 -1.237
H 0.918 -2.634 -1.765
C 1.364 -1.025 -0.366
B 1.292 -1.649 2.191
C 1.233 -2.502 -0.729
H 2.216 -2.961 -0.627
H -0.612 -0.698 0.438
O -1.622 -1.825 -1.625
C 2.255 0.613 1.324
SMILES: NC(=O)[C@@H]1CC[C@@H](B(O)O)[C@@H](CO)[C@@H]1S(=O)(=O)Nc1nnco1

40
C10H17BN4O7S
H -0.083 -0.630 -0.999
N 0.971 0.739 3.164
O 2.856 1.200 -2.612
C 1.878 1.759 0.075
H -1.702 1.673 1.837
H 3.110 0.774 -3.434
H 1.522 2.407 0.881
N -0.154 -3.514 0.131
O -1.011 2.281 1.550
C 1.958 0.307 0.534
C -1.384 -3.120 0.127
H 1.552 1.435 2.736
H -2.276 2.467 -0.063
H -0.181 0.481 -3.176
H 0.608 0.948 4.078
H 2.344 -0.291 -0.296
O -0.782 -0.628 2.865
C -0.423 -0.002 -0.170
C 0.608 -0.293 0.952
C 0.180 -0.031 2.389
N -1.951 -2.071 0.829
H -1.542 -1.881 1.755
C -1.314 -4.785 -1.141
C -0.491 1.439 -0.729
N -0.112 -4.633 -0.709
O 0.760 0.506 -3.354
O -2.848 0.219 0.912
H 0.734 -1.380 0.948
O -2.186 -3.875 -0.654
H -0.821 3.460 -0.082
B 1.510 1.149 -2.410
H -1.684 -5.525 -1.825
H -1.100 1.383 -1.639
H 2.673 0.180 1.347
S -2.101 -0.625 0.039
H 2.872 2.103 -0.208
C -1.210 2.471 0.162
C 0.930 1.875 -1.123
H 0.868 2.933 -1.408
O -2.574 -0.906 -1.279
SMILES: NC(=O)[C@@H]1CC[C@@H](B(O)O)[C@H](CO)[C@@H]1S(=O)(=O)Nc1nnco1

40
C10H17BN4O7S
O 1.809 -3.562 -0.640
H -0.121 2.709 -2.406
H -1.053 -0.628 -2.105
H -0.039 1.210 2.268
H -1.376 -0.749 2.318
H -0.557 -3.008 1.974
H 1.340 -1.957 -2.746
N -0.565 2.335 -1.579
H 1.092 -2.439 1.799
N -2.619 2.390 -0.361
B 0.448 -3.361 -0.595
O -0.365 -4.381 -0.981
O 2.585 -0.628 1.661
C 0.031 -0.715 -2.010
H 2.305 -2.873 -0.192
C -3.537 3.996 -1.451
O 0.383 -1.914 -2.685
C -1.820 2.809 -1.280
C -0.296 -0.914 2.351
C 0.423 -0.785 -0.535
O 0.395 2.987 0.660
O -2.310 3.821 -2.024
S 0.540 2.001 -0.364
H 1.515 -0.814 -0.475
H 0.491 0.140 -2.503
H 0.141 -5.135 -1.292
H 3.392 1.555 2.478
C 0.053 -2.187 1.595
N 2.391 1.469 2.477
H -4.178 4.753 -1.862
N -3.762 3.201 -0.473
C -0.172 -2.070 0.077
H -0.016 -1.006 3.402
H -1.252 -2.048 -0.112
C 0.366 0.335 1.763
C -0.037 0.429 0.278
H 1.846 2.312 2.445
H -1.127 0.528 0.243
C 1.882 0.329 1.945
O 1.776 1.862 -1.063
SMILES: NC(=O)[C@@H]1CC[C@H](B(O)O)[C@@H](CO)[C@@H]1S(=O)(=O)Nc1nnco1

23
C7H8N6O2
H 1.440 0.614 -1.309
C 0.298 -0.161 0.308
C 0.400 -1.472 0.019
H 0.159 -2.198 0.783
C 0.828 -2.008 -1.252
N 1.456 -3.527 -2.669
O 1.097 -3.310 -1.317
N -0.108 -0.589 2.730
C 0.656 0.954 -0.638
N -1.065 1.388 3.273
O -1.419 2.128 -0.648
N -0.717 1.367 1.973
C -0.162 0.184 1.653
H -0.781 -0.116 4.708
C -0.667 0.193 3.684
H -0.984 0.592 -1.985
N 1.375 -2.426 -3.253
N 0.975 -1.418 -2.409
H -1.011 2.088 1.330
C -0.500 1.438 -1.496
H 1.041 1.801 -0.069
H -0.116 2.113 -2.262
H -2.197 2.363 -1.154
SMILES: OCC/C(=C\c1nnno1)c1ncn[nH]1